## Computed conformers of C/C(=C/P(C)C)C(=O)O (gas phase, atoms numbered as in the SMILES, hydrogens last, ±0.1 kcal/mol)

conformer: shape | energy above the lowest (kcal/mol)
- 1: C2-C3-P4-C5 -179°; C1-C2-C7-O8 -171°; C2-C7-O9-H20 179° | 0.00
- 2: C2-C3-P4-C5 178°; C1-C2-C7-O8 9°; C2-C7-O9-H20 -177° | 1.28
- 3: C2-C3-P4-C5 -129°; C1-C2-C7-O8 0°; C2-C7-O9-H20 0° | 2.03
- 4: C2-C3-P4-C5 134°; C1-C2-C7-O8 -2°; C2-C7-O9-H20 0° | 2.06